## Calculated electron affinities of radicals (gas phase, 298.15 K, machine-learned potential, ±2 kJ/mol)

radical: anion | electron affinity (kJ/mol)
- NC(=O)[CH]NC(=O)OCCl: NC(=O)[CH-]NC(=O)OCCl | 164.5
- NC(=O)[CH]NC(=O)OCF: NC(=O)[CH-]NC(=O)OCF | 172.4
- [NH]C(=O)CNC(=O)OCF: [NH-]C(=O)CNC(=O)OCF | 331.7
- [NH]C(=O)CNC(=O)OCCl: [NH-]C(=O)CNC(=O)OCCl | 342.2
- NC(=O)C[N]C(=O)OCF: NC(=O)C[N-]C(=O)OCF | 343.1
- NC(=O)C[N]C(=O)OCCl: NC(=O)C[N-]C(=O)OCCl | 350.4